Conformers, calculated (isolated molecules, atoms numbered as in the SMILES, hydrogens last, ±0.4 kJ/mol)

C1C[C@@H]2[C@H](C1)[C@@H]1CCC[C@H]21

{"conformer": "1", "shape": "differs in other angles", "delta_e_kj_per_mol": 0.00}
{"conformer": "2", "shape": "differs in other angles", "delta_e_kj_per_mol": 9.18}

C1C[C@@H]2[C@H]3CCC[C@H]3[C@@H]2C1

{"conformer": "1", "shape": "differs in other angles", "delta_e_kj_per_mol": 0.00}
{"conformer": "2", "shape": "differs in other angles", "delta_e_kj_per_mol": 12.30}
{"conformer": "3", "shape": "differs in other angles", "delta_e_kj_per_mol": 24.88}

C1C[C@@H]2[C@H]3CCC[C@@H]3[C@@H]2C1

{"conformer": "1", "shape": "differs in other angles", "delta_e_kj_per_mol": 0.00}
{"conformer": "2", "shape": "differs in other angles", "delta_e_kj_per_mol": 0.97}

C1C[C@H]2[C@H](CC[C@@H]3CCN[C@H]32)CN1

{"conformer": "1", "shape": "C11 on C3 equatorial; C5 on C4 axial; C2 on C3 axial; C12 on C4 equatorial; C8 on C7 equatorial; N10 on C11 equatorial", "delta_e_kj_per_mol": 0.00}
{"conformer": "2", "shape": "C11 on C3 equatorial; C5 on C4 axial; C2 on C3 axial; C12 on C4 equatorial; C8 on C7 equatorial; N10 on C11 equatorial", "delta_e_kj_per_mol": 3.01}
{"conformer": "3", "shape": "differs in other angles", "delta_e_kj_per_mol": 26.23}

C1C[C@H]2[C@@H](CC[C@H]3CCN[C@H]32)CN1

{"conformer": "1", "shape": "C11 on C3 equatorial; C5 on C4 equatorial; C2 on C3 equatorial; C12 on C4 equatorial; C8 on C7 equatorial; N10 on C11 axial", "delta_e_kj_per_mol": 0.00}
{"conformer": "2", "shape": "differs in other angles", "delta_e_kj_per_mol": 25.42}
{"conformer": "3", "shape": "differs in other angles", "delta_e_kj_per_mol": 27.73}

C1C[C@H]2[C@H]3SCC[C@@H]3CC[C@H]2N1

{"conformer": "1", "shape": "C2 on C3 axial; S5 on C4 equatorial; C7 on C8 equatorial; N12 on C11 equatorial", "delta_e_kj_per_mol": 0.00}
{"conformer": "2", "shape": "differs in other angles", "delta_e_kj_per_mol": 4.92}